Calculated positions (Å), relaxed molecules. Atoms in the order of the SMILES, hydrogens last

# C#CC[C@@H](C=C)C[C@@H](C=C)C(=O)O

C1: at (1.380, -2.803, -1.414)
C2: at (1.551, -1.839, -0.712)
C3: at (1.716, -0.652, 0.126)
C4: at (0.918, 0.562, -0.386)
C5: at (1.486, 1.062, -1.680)
C6: at (1.993, 2.282, -1.852)
C7: at (-0.568, 0.248, -0.565)
C8: at (-1.259, -0.275, 0.710)
C9: at (-1.163, 0.705, 1.839)
C10: at (-0.566, 0.440, 3.000)
C11: at (-2.704, -0.532, 0.354)
O12: at (-3.604, 0.258, 0.463)
O13: at (-2.876, -1.765, -0.165)
H14: at (1.236, -3.659, -2.027)
H15: at (1.407, -0.891, 1.145)
H16: at (2.772, -0.385, 0.171)
H17: at (1.026, 1.347, 0.366)
H18: at (1.467, 0.365, -2.511)
H19: at (2.025, 2.995, -1.038)
H20: at (2.389, 2.598, -2.806)
H21: at (-0.685, -0.494, -1.356)
H22: at (-1.078, 1.158, -0.890)
H23: at (-0.813, -1.228, 0.995)
H24: at (-1.610, 1.676, 1.664)
H25: at (-0.508, 1.182, 3.782)
H26: at (-0.127, -0.528, 3.200)
H27: at (-3.809, -1.825, -0.412)

Double bonds: C5=C6, C9=C10, C11=O12
Triple bond: C1#C2

Angles: C1–C2–C3 178°, C2–C3–C4 113°, C3–C4–C5 111°, C3–C4–C7 112°, C5–C4–C7 110°, C4–C5–C6 124°, C4–C7–C8 114°, C7–C8–C9 112°, C7–C8–C11 107°, C9–C8–C11 111°, C8–C9–C10 124°, C8–C11–O12 126°, C8–C11–O13 112°, O12–C11–O13 123°

C4 [C@@H]: H17, C5, C7 clockwise seen from C3
C8 [C@@H]: H23, C9, C11 clockwise seen from C7

# C=CC/C=C/N[C@@H](C=C)C(F)(F)F

C1: at (-2.162, 0.480, 4.262)
C2: at (-1.912, -0.027, 3.056)
C3: at (-2.038, 0.741, 1.772)
C4: at (-0.737, 0.806, 1.028)
C5: at (-0.579, 0.320, -0.205)
N6: at (0.578, 0.428, -0.981)
C7: at (0.888, -0.612, -1.923)
C8: at (1.865, -0.160, -2.975)
C9: at (2.203, 1.110, -3.180)
C10: at (1.418, -1.872, -1.238)
F11: at (1.702, -2.832, -2.128)
F12: at (2.534, -1.621, -0.545)
F13: at (0.523, -2.377, -0.385)
H14: at (-2.492, 1.505, 4.378)
H15: at (-2.047, -0.111, 5.159)
H16: at (-1.573, -1.054, 2.965)
H17: at (-2.784, 0.263, 1.132)
H18: at (-2.404, 1.745, 1.998)
H19: at (0.105, 1.265, 1.538)
H20: at (-1.407, -0.158, -0.716)
H21: at (1.386, 0.751, -0.471)
H22: at (-0.043, -0.925, -2.405)
H23: at (2.288, -0.943, -3.592)
H24: at (2.903, 1.370, -3.959)
H25: at (1.782, 1.907, -2.586)

Double bonds: C1=C2, C4=C5, C8=C9

Angles: C1–C2–C3 124°, C2–C3–C4 112°, C3–C4–C5 123°, C4–C5–N6 126°, C5–N6–C7 119°, N6–C7–C8 112°, N6–C7–C10 112°, C8–C7–C10 110°, C7–C8–C9 124°, C7–C10–F11 111°, C7–C10–F12 112°, C7–C10–F13 111°, F11–C10–F12 108°, F11–C10–F13 107°, F12–C10–F13 107°

C7 [C@@H]: H22, C8, C10 clockwise seen from N6
C4=C5 E: C3 and N6 on opposite sides

# CS(=O)(=O)[C@@H](F)CC(N)=O

C1: at (-1.390, -2.331, -1.358)
S2: at (-0.225, -1.787, -0.153)
O3: at (-0.747, -2.075, 1.149)
O4: at (1.085, -2.236, -0.526)
C5: at (-0.218, 0.001, -0.373)
F6: at (-1.514, 0.449, -0.244)
C7: at (0.663, 0.624, 0.676)
C8: at (0.895, 2.090, 0.351)
N9: at (1.090, 2.888, 1.428)
O10: at (0.941, 2.496, -0.792)
H11: at (-2.354, -1.879, -1.143)
H12: at (-1.030, -2.063, -2.347)
H13: at (-1.439, -3.411, -1.249)
H14: at (0.134, 0.227, -1.379)
H15: at (0.213, 0.478, 1.657)
H16: at (1.632, 0.121, 0.665)
H17: at (1.270, 3.863, 1.273)
H18: at (0.994, 2.546, 2.364)

Double bonds: S2=O3, S2=O4, C8=O10

Angles: C1–S2–O3 109°, C1–S2–O4 109°, C1–S2–C5 103°, O3–S2–O4 120°, O3–S2–C5 108°, O4–S2–C5 106°, S2–C5–F6 108°, S2–C5–C7 109°, F6–C5–C7 111°, C5–C7–C8 110°, C7–C8–N9 115°, C7–C8–O10 122°, N9–C8–O10 123°

C5 [C@@H]: H14, F6, C7 clockwise seen from S2

# N#CC(=O)C(=O)c1cccs1

N1: at (-3.723, -2.827, -0.067)
C2: at (-2.867, -2.082, 0.154)
C3: at (-1.823, -1.104, 0.518)
O4: at (-1.870, -0.512, 1.564)
C5: at (-0.734, -0.959, -0.552)
O6: at (-0.836, -1.678, -1.528)
C7: at (0.337, 0.002, -0.361)
C8: at (0.586, 0.884, 0.672)
C9: at (1.744, 1.656, 0.445)
C10: at (2.347, 1.347, -0.748)
S11: at (1.525, 0.126, -1.601)
H12: at (-0.042, 0.961, 1.544)
H13: at (2.117, 2.405, 1.126)
H14: at (3.240, 1.783, -1.164)

Double bonds: C3=O4, C5=O6
Triple bond: N1#C2
Aromatic bonds: C7:C8, C7:S11, C8:C9, C9:C10, C10:S11

Angles: N1–C2–C3 176°, C2–C3–O4 121°, C2–C3–C5 113°, O4–C3–C5 126°, C3–C5–O6 116°, C3–C5–C7 120°, O6–C5–C7 124°, C5–C7–C8 131°, C5–C7–S11 118°, C8–C7–S11 112°, C7–C8–C9 112°, C8–C9–C10 112°, C9–C10–S11 113°, C7–S11–C10 91°

# CS(=O)(=O)COC(=O)/C=C\O

C1: at (0.260, 0.701, 2.172)
S2: at (-0.155, -1.010, 2.257)
O3: at (-1.573, -1.121, 2.406)
O4: at (0.732, -1.656, 3.178)
C5: at (0.298, -1.672, 0.651)
O6: at (-0.510, -1.160, -0.390)
C7: at (0.003, -0.134, -1.101)
O8: at (1.099, 0.352, -0.855)
C9: at (-0.881, 0.314, -2.150)
C10: at (-0.508, 1.349, -2.937)
O11: at (0.633, 2.015, -2.845)
H12: at (1.315, 0.805, 1.940)
H13: at (-0.360, 1.189, 1.427)
H14: at (0.037, 1.094, 3.163)
H15: at (1.354, -1.479, 0.483)
H16: at (0.096, -2.736, 0.736)
H17: at (-1.830, -0.171, -2.295)
H18: at (-1.149, 1.714, -3.727)
H19: at (1.142, 1.609, -2.113)

Double bonds: S2=O3, S2=O4, C7=O8, C9=C10

Angles: C1–S2–O3 108°, C1–S2–O4 109°, C1–S2–C5 105°, O3–S2–O4 121°, O3–S2–C5 108°, O4–S2–C5 105°, S2–C5–O6 112°, C5–O6–C7 116°, O6–C7–O8 122°, O6–C7–C9 113°, O8–C7–C9 125°, C7–C9–C10 119°, C9–C10–O11 126°

C9=C10 Z: C7 and O11 on the same side

# CC(=O)O[C@@H](C[S@@](C)=O)[S@@](C)=O

C1: at (-2.705, -0.722, 2.840)
C2: at (-1.869, -0.893, 1.613)
O3: at (-1.796, -1.884, 0.934)
O4: at (-1.163, 0.231, 1.341)
C5: at (-0.345, 0.146, 0.173)
C6: at (0.146, 1.542, -0.125)
S7: at (0.350, 1.820, -1.932)
C8: at (2.140, 1.806, -1.988)
O9: at (-0.117, 0.583, -2.618)
S10: at (1.072, -1.004, 0.549)
C11: at (0.933, -1.997, -0.937)
O12: at (2.321, -0.201, 0.430)
H13: at (-3.317, -1.604, 2.982)
H14: at (-3.329, 0.164, 2.746)
H15: at (-2.052, -0.581, 3.700)
H16: at (-0.910, -0.276, -0.656)
H17: at (-0.613, 2.246, 0.210)
H18: at (1.094, 1.747, 0.371)
H19: at (2.406, 1.850, -3.041)
H20: at (2.521, 0.909, -1.504)
H21: at (2.500, 2.697, -1.475)
H22: at (1.809, -2.641, -0.948)
H23: at (0.023, -2.587, -0.851)
H24: at (0.899, -1.352, -1.814)

Double bonds: C2=O3, S7=O9, S10=O12

Angles: C1–C2–O3 126°, C1–C2–O4 111°, O3–C2–O4 123°, C2–O4–C5 114°, O4–C5–C6 107°, O4–C5–S10 108°, C6–C5–S10 111°, C5–C6–S7 112°, C6–S7–C8 98°, C6–S7–O9 107°, C8–S7–O9 107°, C5–S10–C11 97°, C5–S10–O12 107°, C11–S10–O12 107°

C5 [C@@H]: H16, C6, S10 clockwise seen from O4

# FC(F)(F)c1ccc(N2C[C@@H]2CCl)cc1

F1: at (0.217, 4.670, 0.562)
C2: at (0.793, 3.923, -0.387)
F3: at (0.297, 4.321, -1.563)
F4: at (2.096, 4.245, -0.390)
C5: at (0.579, 2.460, -0.154)
C6: at (0.520, 1.584, -1.233)
C7: at (0.358, 0.224, -1.017)
C8: at (0.252, -0.266, 0.285)
N9: at (0.156, -1.654, 0.500)
C10: at (-0.881, -2.163, 1.387)
C11: at (-0.958, -2.376, -0.085)
C12: at (-0.641, -3.704, -0.685)
Cl13: at (-0.057, -3.503, -2.364)
C14: at (0.316, 0.614, 1.365)
C15: at (0.481, 1.973, 1.145)
H16: at (0.596, 1.965, -2.241)
H17: at (0.319, -0.467, -1.847)
H18: at (-1.570, -1.444, 1.813)
H19: at (-0.578, -2.972, 2.036)
H20: at (-1.690, -1.780, -0.618)
H21: at (-1.518, -4.342, -0.732)
H22: at (0.151, -4.194, -0.128)
H23: at (0.241, 0.229, 2.373)
H24: at (0.526, 2.655, 1.982)

Aromatic bonds: C5:C6, C5:C15, C6:C7, C7:C8, C8:C14, C14:C15

Angles: F1–C2–F3 107°, F1–C2–F4 107°, F1–C2–C5 112°, F3–C2–F4 107°, F3–C2–C5 112°, F4–C2–C5 112°, C2–C5–C6 120°, C2–C5–C15 120°, C6–C5–C15 120°, C5–C6–C7 120°, C6–C7–C8 120°, C7–C8–N9 120°, C7–C8–C14 120°, N9–C8–C14 120°, C8–N9–C10 119°, C8–N9–C11 119°, C10–N9–C11 62°, N9–C10–C11 59°, N9–C11–C10 59°, N9–C11–C12 116°, C10–C11–C12 121°, C11–C12–Cl13 110°, C8–C14–C15 120°, C5–C15–C14 120°

# C#CCC(=O)/C(C)=C\C=C

C1: at (2.323, 1.725, 1.737)
C2: at (2.262, 0.624, 1.249)
C3: at (2.143, -0.708, 0.664)
C4: at (0.692, -1.053, 0.316)
O5: at (0.176, -2.025, 0.826)
C6: at (-0.004, -0.166, -0.656)
C7: at (0.840, 0.541, -1.680)
C8: at (-1.341, 0.019, -0.613)
C9: at (-2.294, -0.540, 0.326)
C10: at (-3.602, -0.259, 0.237)
H11: at (2.385, 2.691, 2.171)
H12: at (2.491, -1.466, 1.362)
H13: at (2.753, -0.766, -0.239)
H14: at (1.542, 1.232, -1.212)
H15: at (1.420, -0.168, -2.273)
H16: at (0.208, 1.109, -2.359)
H17: at (-1.764, 0.694, -1.352)
H18: at (-1.929, -1.200, 1.098)
H19: at (-4.313, -0.671, 0.938)
H20: at (-3.984, 0.386, -0.543)

Double bonds: C4=O5, C6=C8, C9=C10
Triple bond: C1#C2

Angles: C1–C2–C3 178°, C2–C3–C4 112°, C3–C4–O5 119°, C3–C4–C6 117°, O5–C4–C6 124°, C4–C6–C7 118°, C4–C6–C8 122°, C7–C6–C8 121°, C6–C8–C9 128°, C8–C9–C10 121°

C6=C8 Z: C4 and C9 on the same side